## Effects of one substituent, computed (gas phase, 298.15 K, ±0.02 eV)

### Bond dissociation enthalpy

| substituent | molecule | product | bond dissociation enthalpy (eV) |
| --- | --- | --- | --- |
| carboxy | CC(C)(C)CC(N)CC(=O)O | CC(C)(C)C[CH]N + [CH2]C(=O)O | 3.417 |
| chloro | CC(C)(C)CC(N)CCl | CC(C)(C)C[CH]N + [CH2]Cl | 3.512 |
| tert-butyl | CC(C)(C)CC(N)CC(C)(C)C | [CH2]C(C)(C)C + CC(C)(C)C[CH]N | 3.391 |
| isopropyl | CC(C)CC(N)CC(C)(C)C | [CH2]C(C)C + CC(C)(C)C[CH]N | 3.468 |
| cyclopropyl | CC(C)(C)CC(N)CC1CC1 | CC(C)(C)C[CH]N + [CH2]C1CC1 | 3.370 |
| vinyl | C=CCC(N)CC(C)(C)C | [CH2]C=C + CC(C)(C)C[CH]N | 2.900 |
| acetamido | CC(=O)NCC(N)CC(C)(C)C | [CH2]NC(C)=O + CC(C)(C)C[CH]N | 3.281 |
| cyano | CC(C)(C)CC(N)CC#N | CC(C)(C)C[CH]N + [CH2]C#N | 3.282 |
| aminomethyl | CC(C)(C)CC(N)CCN | CC(C)(C)C[CH]N + [CH2]CN | 3.480 |
| amino | CC(C)(C)CC(N)CN | CC(C)(C)C[CH]N + [CH2]N | 3.240 |
| methylthio | CSCC(N)CC(C)(C)C | [CH2]SC + CC(C)(C)C[CH]N | 3.227 |
| acetoxy | CC(=O)OCC(N)CC(C)(C)C | [CH2]OC(C)=O + CC(C)(C)C[CH]N | 3.524 |

| substituent | molecule | product | bond dissociation enthalpy (eV) |
| --- | --- | --- | --- |
| dimethylamino | COC(=O)CC(=O)N(C)CN(C)C | COC(=O)CC(=O)N(C)[CH]N(C)C + [H] | 3.948 |
| cyano | COC(=O)CC(=O)N(C)CC#N | COC(=O)CC(=O)N(C)[CH]C#N + [H] | 3.682 |
| methyl | CCN(C)C(=O)CC(=O)OC | C[CH]N(C)C(=O)CC(=O)OC + [H] | 4.048 |
| isopropyl | COC(=O)CC(=O)N(C)CC(C)C | COC(=O)CC(=O)N(C)[CH]C(C)C + [H] | 4.163 |
| H | COC(=O)CC(=O)N(C)C | [CH2]N(C)C(=O)CC(=O)OC + [H] | 4.042 |
| nitro | COC(=O)CC(=O)N(C)C[N+](=O)[O-] | COC(=O)CC(=O)N(C)[CH][N+](=O)[O-] + [H] | 4.091 |
| methylthio | COC(=O)CC(=O)N(C)CSC | COC(=O)CC(=O)N(C)[CH]SC + [H] | 4.058 |
| aminomethyl | COC(=O)CC(=O)N(C)CCN | COC(=O)CC(=O)N(C)[CH]CN + [H] | 4.186 |
| acetamido | COC(=O)CC(=O)N(C)CNC(C)=O | COC(=O)CC(=O)N(C)[CH]NC(C)=O + [H] | 4.118 |
| tert-butyl | COC(=O)CC(=O)N(C)CC(C)(C)C | COC(=O)CC(=O)N(C)[CH]C(C)(C)C + [H] | 4.212 |
| amino | COC(=O)CC(=O)N(C)CN | COC(=O)CC(=O)N(C)[CH]N + [H] | 4.023 |
| carbamoyl | COC(=O)CC(=O)N(C)CC(N)=O | COC(=O)CC(=O)N(C)[CH]C(N)=O + [H] | 4.187 |

### Deprotonation enthalpy

| substituent | molecule | product | deprotonation enthalpy (eV) |
| --- | --- | --- | --- |
| formyl | CC(=O)CNCC=O | CC(=O)C[N-]CC=O | 16.054 |
| acetamido | CC(=O)CNCNC(C)=O | CC(=O)C[N-]CNC(C)=O | 16.171 |
| H | CNCC(C)=O | C[N-]CC(C)=O | 16.571 |
| benzyl | CC(=O)CNCCc1ccccc1 | CC(=O)C[N-]CCc1ccccc1 | 16.258 |
| methoxy | COCNCC(C)=O | COC[N-]CC(C)=O | 16.223 |
| trifluoromethyl | CC(=O)CNCC(F)(F)F | CC(=O)C[N-]CC(F)(F)F | 15.994 |
| tert-butyl | CC(=O)CNCC(C)(C)C | CC(=O)C[N-]CC(C)(C)C | 16.350 |
| vinyl | C=CCNCC(C)=O | C=CC[N-]CC(C)=O | 16.433 |
| cyano | CC(=O)CNCC#N | CC(=O)C[N-]CC#N | 15.873 |
| methylsulfonyl | CC(=O)CNCS(C)(=O)=O | CC(=O)C[N-]CS(C)(=O)=O | 15.783 |
| dimethylamino | CC(=O)CNCN(C)C | CC(=O)C[N-]CN(C)C | 16.427 |
| methoxycarbonyl | COC(=O)CNCC(C)=O | COC(=O)C[N-]CC(C)=O | 16.324 |